**Computed conformers of C=C(C)C/C(O)=C\C(F)(F)F (gas phase, atoms numbered as in the SMILES, hydrogens last, ±0.1 kcal/mol)**

| conformer | shape | energy above the lowest (kcal/mol) |
| --- | --- | --- |
| 1 | C1-C2-C4-C5 107°; C2-C4-C5-O6 -52°; C4-C5-O6-H19 13°; C5-C7-C8-F9 179° | 0.00 |
| 2 | C1-C2-C4-C5 -117°; C2-C4-C5-O6 64°; C4-C5-O6-H19 -180°; C5-C7-C8-F9 -62° | 1.79 |
| 3 | C1-C2-C4-C5 -15°; C2-C4-C5-O6 -61°; C4-C5-O6-H19 18°; C5-C7-C8-F9 63° | 1.90 |
| 4 | C1-C2-C4-C5 123°; C2-C4-C5-O6 95°; C4-C5-O6-H19 -177°; C5-C7-C8-F9 -136° | 2.93 |